Heats of reaction (calculated, gas phase, 298.15 K, ±0.6 kcal/mol):

reaction	type	heat of reaction (kcal/mol)	ΔG (kcal/mol)
COc1cscc1CN + methane, C = methylamine, CN + COc1cscc1C	exchange of groups with methane	4.4	2.2
C=CC1CC(=O)N(F)C1 + hydrogen, [H][H] = CCC1CC(=O)N(F)C1	hydrogenation of the C=C bond	-30.7	-21.9
CC(=O)ONC(=O)O + methylamine, CN = CNC(=O)NOC(C)=O + water, O	condensation of the acid with methylamine	-7.4	-7.2